Reaction enthalpies from bond strengths, calculated (gas phase, 298.15 K, bond dissociation enthalpies in kJ/mol, ±3 kJ/mol)

[N-]=[N+]=CC(=O)Cc1ccc(C(F)(F)F)cc1 + chlorine, ClCl -> [N-]=[N+]=CC(=O)Cc1ccc(C(F)(F)F)cc1Cl + hydrogen chloride, Cl; broken C-H in [N-]=[N+]=CC(=O)Cc1ccc(C(F)(F)F)cc1 473.4, Cl-Cl in chlorine, ClCl 242.0; formed C-Cl in [N-]=[N+]=CC(=O)Cc1ccc(C(F)(F)F)cc1Cl 399.3, H-Cl in hydrogen chloride, Cl 431.1; ΔH 715.4 - 830.4 = -115.0 kJ/mol